# Bond dissociation enthalpies of N#CCCC(=O)CC(O)C1CC1, calculated (gas phase, 298.15 K, from a machine-learned potential, ±0.02 eV)

| bond | radicals formed | bond dissociation enthalpy (eV) |
| --- | --- | --- |
| C-C | [CH2]C#N + [CH2]C(=O)CC(O)C1CC1 | 3.356 |
| C-C | [CH2]C(=O)CCC#N + O[CH]C1CC1 | 3.544 |
| C-C | [CH2]CC#N + O=[C]CC(O)C1CC1 | 3.724 |
| C-C | N#CCC[C]=O + [CH2]C(O)C1CC1 | 3.802 |
| C-H | N#C[CH]CC(=O)CC(O)C1CC1 + [H] | 4.052 |
| C-H | N#CCCC(=O)C[C](O)C1CC1 + [H] | 4.059 |
| C-H | N#CC[CH]C(=O)CC(O)C1CC1 + [H] | 4.073 |
| C-H | N#CCCC(=O)[CH]C(O)C1CC1 + [H] | 4.107 |
| C-C | N#CCCC(=O)C[CH]O + [CH]1CC1 | 4.150 |
| C-O | N#CCCC(=O)C[CH]C1CC1 + [OH] | 4.152 |
| C-H | N#CCCC(=O)CC(O)[C]1CC1 + [H] | 4.663 |
| O-H | N#CCCC(=O)CC([O])C1CC1 + [H] | 4.664 |
| C-H | N#CCCC(=O)CC(O)C1[CH]C1 + [H] | 4.733 |
| C-C | [C]#N + [CH2]CC(=O)CC(O)C1CC1 | 5.227 |